Enthalpies of homolysis (computed, isolated molecules, 298.15 K, ±2 kJ/mol)

**NC=CC=CC1CC1**

| bond | radicals formed | enthalpy of homolysis (kJ/mol) |
| --- | --- | --- |
| C-C | [CH]=CN + [CH]=CC1CC1 | 490.2 |
| C-C | [CH]=CC=CN + [CH]1CC1 | 462.1 |
| C-H | NC=CC=CC1[CH]C1 + hydrogen atom ([H]) | 451.1 |
| C-H | NC=CC=[C]C1CC1 + hydrogen atom ([H]) | 449.5 |
| C-H | N[C]=CC=CC1CC1 + hydrogen atom ([H]) | 448.6 |
| C-N | amino radical ([NH2]) + [CH]=CC=CC1CC1 | 433.0 |
| C-H | NC=[C]C=CC1CC1 + hydrogen atom ([H]) | 429.0 |
| C-H | NC=C[C]=CC1CC1 + hydrogen atom ([H]) | 411.3 |
| C-H | NC=CC=C[C]1CC1 + hydrogen atom ([H]) | 367.9 |
| N-H | [NH]C=CC=CC1CC1 + hydrogen atom ([H]) | 334.8 |

**CS(=O)CCOc1ccccc1**

| bond | radicals formed | enthalpy of homolysis (kJ/mol) |
| --- | --- | --- |
| C-H | CS(=O)CCOc1cc[c]cc1 + hydrogen atom ([H]) | 475.9 |
| C-H | CS(=O)CCOc1[c]cccc1 + hydrogen atom ([H]) | 471.5 |
| C-H | CS(=O)CCOc1c[c]ccc1 + hydrogen atom ([H]) | 471.0 |
| C-O | CS(=O)CC[O] + phenyl radical ([c]1ccccc1) | 424.8 |
| C-H | [CH2]S(=O)CCOc1ccccc1 + hydrogen atom ([H]) | 424.2 |
| C-H | CS(=O)[CH]COc1ccccc1 + hydrogen atom ([H]) | 420.2 |
| C-H | CS(=O)C[CH]Oc1ccccc1 + hydrogen atom ([H]) | 393.1 |
| C-C | [CH2]S(C)=O + [CH2]Oc1ccccc1 | 367.2 |
| C-O | [CH2]CS(C)=O + phenoxy radical ([O]c1ccccc1) | 273.2 |
| C-S | C[S]=O + [CH2]COc1ccccc1 | 228.6 |
| C-S | methyl radical ([CH3]) + O=[S]CCOc1ccccc1 | 227.8 |